Electron affinities of radicals (calculated, isolated molecules, 298.15 K, ±1.8 kJ/mol)

radical: anion | electron affinity (kJ/mol)
O=C([CH]F)NCCl: O=C([CH-]F)NCCl | 188
O=C(CF)[N]CCl: O=C(CF)[N-]CCl | 341
CC(C)(C)C(=O)[C]1CO1: CC(C)(C)C(=O)[C-]1CO1 | 148
O=C([CH]F)CF: O=C([CH-]F)CF | 201
CSC([O])S: CSC([O-])S | 299
CSC(O)[S]: CSC(O)[S-] | 251
CC1CN(P(C)C)C[N]1: CC1CN(P(C)C)C[N-]1 | 111